Enthalpies of isomers of C16H19NO3S (computed, isolated molecules, 298.15 K, from a machine-learned potential, ±0.3 kcal/mol)

isomer                                            enthalpy above the lowest of these (kcal/mol)
O=C(Cc1ccccc1/C=N\O)[C@@H]1CC[C@@H]2CSC[C@@H]2O1  1.1
O=C(Cc1ccccc1/C=N/O)[C@@H]1CC[C@@H]2CSC[C@H]2O1   1.1
O=C(Cc1ccccc1/C=N\O)[C@@H]1CC[C@@H]2CSC[C@H]2O1   1.0
O=C(Cc1ccccc1/C=N\O)[C@@H]1CC[C@H]2CSC[C@@H]2O1   0.0